Calculated conformers (gas phase, atoms numbered as in the SMILES, hydrogens last, ±0.1 kcal/mol):

ONc1[nH]nc2c1CC2:

conformer: shape | energy above the lowest (kcal/mol)
1: H10-O1-N2-C3 128°; O1-N2-C3-N4 -26° | 0.00
2: H10-O1-N2-C3 -124°; O1-N2-C3-N4 96° | 0.67

C[S@](=O)C[C@@](N)(O)C1CCC1:

1: C1-S2-C4-C5 93°; S2-C4-C5-N6 -58°; C4-C5-N6-H17 -168°; C4-C5-O7-H19 -61°; C4-C5-C8-C9 -171°; hydrogen bond N6-H···O3 2.29 Å; hydrogen bond O7-H···O3 1.96 Å | 0.00
2: C1-S2-C4-C5 163°; S2-C4-C5-N6 174°; C4-C5-N6-H17 175°; C4-C5-O7-H19 48°; C4-C5-C8-C9 58°; hydrogen bond O7-H···O3 1.92 Å | 1.27
3: C1-S2-C4-C5 92°; S2-C4-C5-N6 -56°; C4-C5-N6-H17 75°; C4-C5-O7-H19 -61°; C4-C5-C8-C9 -50°; hydrogen bond N6-H···O3 2.25 Å; hydrogen bond O7-H···O3 1.99 Å | 2.02
4: C1-S2-C4-C5 153°; S2-C4-C5-N6 -83°; C4-C5-N6-H17 175°; C4-C5-O7-H19 -77°; C4-C5-C8-C9 58°; hydrogen bond N6-H···O3 2.15 Å | 2.14
5: C1-S2-C4-C5 164°; S2-C4-C5-N6 174°; C4-C5-N6-H17 63°; C4-C5-O7-H19 48°; C4-C5-C8-C9 67°; hydrogen bond O7-H···O3 1.91 Å | 2.21

CC(C)CC(=O)/C=C\c1ccco1:

1: C1-C2-C4-C5 -69°; C2-C4-C5-O6 -12°; C4-C5-C7-C8 179°; C7-C8-C9-C10 0° | 0.00
2: C1-C2-C4-C5 -68°; C2-C4-C5-O6 -12°; C4-C5-C7-C8 -65°; C7-C8-C9-C10 -27° | 3.02
3: C1-C2-C4-C5 -63°; C2-C4-C5-O6 -58°; C4-C5-C7-C8 48°; C7-C8-C9-C10 -166° | 3.22